**Reaction energies, calculated (gas phase, 298.15 K, machine-learned potential, ±3 kJ/mol)**

reaction	type	reaction enthalpy (kJ/mol)	ΔG (kJ/mol)
CS(=O)C=CC1CC=CCC1O → CS(=O)C=CC=CO + 1,3-butadiene (C=CC=C)	reverse of the Diels-Alder reaction with 1,3-butadiene	142	79
CCc1sc(Cl)nc1F + hydrogen chloride (Cl) → CCc1scnc1F + chlorine (ClCl)	reverse of the chlorination of the aromatic ring	110	108